# Computed electron affinities of radicals (isolated molecules, 298.15 K, machine-learned potential, ±1.9 kJ/mol)

{"radical": "[S]CC=Cc1ccccc1", "anion": "[S-]CC=Cc1ccccc1", "electron_affinity_kj_per_mol": 221.2}
{"radical": "[O]CCOCCCl", "anion": "[O-]CCOCCCl", "electron_affinity_kj_per_mol": 229.7}
{"radical": "[NH]CNC(=O)C(N)F", "anion": "[NH-]CNC(=O)C(N)F", "electron_affinity_kj_per_mol": 145.2}
{"radical": "NC[N]C(=O)C(N)F", "anion": "NC[N-]C(=O)C(N)F", "electron_affinity_kj_per_mol": 309.7}
{"radical": "NCNC(=O)[C](N)F", "anion": "NCNC(=O)[C-](N)F", "electron_affinity_kj_per_mol": 112.0}
{"radical": "C[N]c1ccccn1", "anion": "C[N-]c1ccccn1", "electron_affinity_kj_per_mol": 183.6}